## Calculated reaction enthalpies from bond strengths (isolated molecules, 298.15 K, bond dissociation enthalpies in kcal/mol, machine-learned potential, ±0.6 kcal/mol)

CC(C)c1cccc(OP(=O)(O)O)c1 + ClCl -> O=P(O)(O)Oc1cccc(Cl)c1 + CC(C)Cl: ΔH -22.5 kcal/mol
  broken: C-C in CC(C)c1cccc(OP(=O)(O)O)c1 101.5, Cl-Cl in ClCl 57.8
  formed: C-Cl in O=P(O)(O)Oc1cccc(Cl)c1 96.5, C-Cl in CC(C)Cl 85.3

COOC(=O)COc1ccccc1 + C -> CC(=O)COc1ccccc1 + COO: ΔH 9.9 kcal/mol
  broken: C-O in COOC(=O)COc1ccccc1 76.7, C-H in C 104.7
  formed: C-C in CC(=O)COc1ccccc1 86.1, O-H in COO 85.4